# Calculated bond dissociation enthalpies (gas phase, 298.15 K, ±0.018 eV)

## O=[N+]([O-])CF

bond  radicals formed          bond dissociation enthalpy (eV)
C-N   O=[N+][O-] + [CH2]F      2.559
C-H   O=[N+]([O-])[CH]F + [H]  4.286
C-F   [CH2][N+](=O)[O-] + [F]  4.718

## O=C1CC(S)N1

bond  radicals formed       bond dissociation enthalpy (eV)
C-S   O=C1C[CH]N1 + [SH]    3.192
S-H   O=C1CC([S])N1 + [H]   3.806
C-H   O=C1C[C](S)N1 + [H]   4.108
C-H   O=C1[CH]C(S)N1 + [H]  4.349
N-H   O=C1CC(S)[N]1 + [H]   4.724

## CS(=O)(=O)CC=CCF

bond  radicals formed             bond dissociation enthalpy (eV)
C-S   C[S](=O)=O + [CH2]C=CCF     2.513
C-S   [CH3] + O=[S](=O)CC=CCF     3.151
C-H   CS(=O)(=O)CC=C[CH]F + [H]   3.654
C-H   CS(=O)(=O)[CH]C=CCF + [H]   3.823
C-F   [CH2]C=CCS(C)(=O)=O + [F]   4.186
C-C   [CH]=CCS(C)(=O)=O + [CH2]F  4.446
C-H   [CH2]S(=O)(=O)CC=CCF + [H]  4.535
C-C   [CH2]S(C)(=O)=O + [CH]=CCF  4.556
C-H   CS(=O)(=O)C[C]=CCF + [H]    4.778
C-H   CS(=O)(=O)CC=[C]CF + [H]    4.790

## CC(C)(N)CN

bond  radicals formed        bond dissociation enthalpy (eV)
C-C   C[C](C)N + [CH2]N      3.284
C-C   [CH3] + C[C](N)CN      3.527
C-N   [CH2]C(C)(C)N + [NH2]  3.754
C-N   C[C](C)CN + [NH2]      3.779
C-H   CC(C)(N)[CH]N + [H]    4.064
N-H   CC(C)(N)C[NH] + [H]    4.300
N-H   CC(C)([NH])CN + [H]    4.363
C-H   [CH2]C(C)(N)CN + [H]   4.414

## COc1nc(SC)cs1

bond  radicals formed          bond dissociation enthalpy (eV)
C-O   [CH3] + CSc1csc([O])n1   2.278
C-S   COc1nc([S])cs1 + [CH3]   2.826
C-S   COc1n[c]cs1 + C[S]       3.835
C-H   [CH2]Sc1csc(OC)n1 + [H]  4.112
C-H   [CH2]Oc1nc(SC)cs1 + [H]  4.316
C-O   C[O] + CSc1cs[c]n1       4.518
C-H   COc1nc(SC)[c]s1 + [H]    5.174

## OCC=CCCl

bond  radicals formed     bond dissociation enthalpy (eV)
C-Cl  [CH2]C=CCO + [Cl]   3.016
C-O   [OH] + [CH2]C=CCCl  3.420
C-H   O[CH]C=CCCl + [H]   3.440
C-H   OCC=C[CH]Cl + [H]   3.651
C-C   [CH2]O + [CH]=CCCl  4.265
C-C   [CH]=CCO + [CH2]Cl  4.315
O-H   [O]CC=CCCl + [H]    4.593
C-H   OCC=[C]CCl + [H]    4.718
C-H   OC[C]=CCCl + [H]    4.773